Vibrations (calculated, isolated molecules, harmonic)

**C=C[C@H](CC(=O)O)OC(C)=O, C7H10O4**

Harmonic vibrations (cm^-1): 35, 43, 52, 65, 82, 105, 163, 205, 278, 331, 342, 398, 446, 530, 558, 606, 625, 647, 668, 720, 850, 901, 940, 964, 971, 1013, 1022, 1071, 1072, 1125, 1138, 1200, 1247, 1273, 1290, 1322, 1345, 1372, 1410, 1434, 1460, 1470, 1481, 1488, 1698, 1806, 1823, 3063, 3066, 3110, 3123, 3142, 3148, 3158, 3182, 3246, 3769
Zero-point energy: 437 kJ/mol
Entropy at 298.15 K (vibrations below 60 cm^-1 counted as 60): 465.7 J/(mol K)
Rotational constants (GHz): 1.365, 0.806, 0.590

**C=C[C@H](CC(C)=O)OC(=O)CC(=O)OC, C10H14O5**

Harmonic vibrations (cm^-1): 17, 26, 49, 70, 76, 86, 93, 130, 143, 152, 154, 179, 214, 248, 289, 343, 375, 403, 424, 444, 492, 541, 568, 587, 613, 679, 700, 798, 811, 836, 867, 934, 948, 955, 981, 999, 1022, 1025, 1054, 1061, 1085, 1155, 1188, 1190, 1219, 1231, 1256, 1272, 1295, 1322, 1326, 1338, 1379, 1398, 1416, 1457, 1458, 1470, 1472, 1482, 1490, 1493, 1503, 1697, 1774, 1793, 1815, 3042, 3047, 3073, 3083, 3094, 3115, 3126, 3154, 3156, 3160, 3163, 3168, 3187, 3248
Zero-point energy: 611 kJ/mol
Entropy at 298.15 K (vibrations below 60 cm^-1 counted as 60): 552.0 J/(mol K)
Rotational constants (GHz): 0.763, 0.483, 0.374

**C=C[C@H](CC(C)=O)OC(=O)CCl, C8H11ClO3**

Harmonic vibrations (cm^-1): 20, 28, 46, 67, 76, 101, 123, 153, 161, 238, 262, 310, 330, 420, 445, 470, 556, 592, 635, 680, 722, 810, 820, 860, 920, 933, 950, 962, 979, 1019, 1033, 1080, 1121, 1136, 1168, 1201, 1225, 1285, 1315, 1330, 1346, 1377, 1396, 1412, 1452, 1459, 1475, 1478, 1486, 1697, 1772, 1796, 3041, 3048, 3084, 3097, 3113, 3117, 3163, 3166, 3192, 3193, 3256
Zero-point energy: 474 kJ/mol
Entropy at 298.15 K (vibrations below 60 cm^-1 counted as 60): 498.4 J/(mol K)
Rotational constants (GHz): 1.152, 0.434, 0.381